**Geometry and vibrations, calculated (isolated molecules, Å, at the energy minimum)**

CN(C)c1ccc2cc(S(C)(=O)=O)oc2c1, C11H13NO3S:

29
CN(C)c1ccc2cc(S(C)(=O)=O)oc2c1
C -3.95 -0.66 -1.56
N -3.04 -0.72 -0.43
C -3.25 -1.83 0.49
C -1.75 -0.25 -0.59
C -1.44 0.62 -1.66
C -0.18 1.15 -1.84
C 0.83 0.82 -0.93
C 2.22 1.13 -0.75
C 2.61 0.43 0.34
S 4.19 0.34 1.09
C 3.93 1.11 2.65
O 4.51 -1.03 1.33
O 5.04 1.17 0.30
O 1.60 -0.30 0.90
C 0.51 -0.06 0.11
C -0.74 -0.61 0.31
H -3.56 -1.20 -2.44
H -4.90 -1.10 -1.27
H -4.13 0.37 -1.85
H -4.30 -2.08 0.50
H -2.96 -1.54 1.50
H -2.67 -2.72 0.21
H -2.20 0.89 -2.37
H 0.02 1.81 -2.67
H 2.86 1.77 -1.34
H 3.63 2.15 2.49
H 4.88 1.06 3.17
H 3.16 0.56 3.19
H -0.91 -1.29 1.13

Harmonic vibrations (cm^-1): 39, 46, 71, 94, 109, 158, 183, 198, 209, 236, 244, 260, 303, 314, 360, 374, 407, 444, 453, 498, 517, 537, 570, 627, 636, 652, 739, 751, 778, 808, 833, 838, 862, 918, 945, 958, 976, 980, 991, 1087, 1102, 1136, 1142, 1162, 1170, 1185, 1223, 1249, 1274, 1292, 1343, 1352, 1384, 1390, 1392, 1448, 1459, 1464, 1470, 1485, 1497, 1503, 1519, 1535, 1553, 1586, 1625, 1677, 2988, 2997, 3060, 3085, 3092, 3138, 3148, 3166, 3179, 3197, 3231, 3241, 3271
Zero-point energy: 601 kJ/mol
Entropy at 298.15 K (vibrations below 60 cm^-1 counted as 60): 516.2 J/(mol K)
Rotational constants (GHz): 1.448, 0.216, 0.197

CN(C)c1ccc2cc([N+](=O)[O-])oc2c1, C10H10N2O3:

25
CN(C)c1ccc2cc([N+](=O)[O-])oc2c1
C 1.64 -2.55 1.75
N 0.85 -2.20 0.58
C 1.17 -2.91 -0.64
C 0.35 -0.92 0.48
C 0.25 -0.09 1.63
C -0.28 1.18 1.59
C -0.74 1.68 0.36
C -1.32 2.90 -0.10
C -1.50 2.70 -1.43
N -2.05 3.59 -2.41
O -2.11 3.20 -3.56
O -2.43 4.68 -1.99
O -1.09 1.49 -1.87
C -0.62 0.86 -0.76
C -0.08 -0.42 -0.76
H 2.53 -1.91 1.86
H 1.05 -2.48 2.66
H 1.97 -3.58 1.65
H 1.53 -3.90 -0.39
H 1.93 -2.39 -1.23
H 0.28 -3.03 -1.26
H 0.60 -0.47 2.58
H -0.34 1.77 2.49
H -1.59 3.79 0.44
H -0.02 -0.98 -1.67

Harmonic vibrations (cm^-1): 53, 61, 86, 123, 128, 159, 196, 239, 257, 274, 311, 362, 385, 435, 447, 490, 542, 582, 588, 631, 649, 738, 743, 759, 806, 809, 835, 860, 861, 922, 959, 971, 993, 1088, 1117, 1136, 1145, 1163, 1171, 1230, 1253, 1286, 1301, 1352, 1364, 1394, 1414, 1450, 1476, 1485, 1497, 1504, 1519, 1535, 1556, 1578, 1608, 1626, 1678, 2990, 2999, 3088, 3093, 3140, 3150, 3199, 3232, 3244, 3282
Zero-point energy: 506 kJ/mol
Entropy at 298.15 K (vibrations below 60 cm^-1 counted as 60): 474.1 J/(mol K)
Rotational constants (GHz): 1.863, 0.292, 0.254